## Calculated electron affinities of radicals (isolated molecules, 298.15 K, from a machine-learned potential, ±3 kJ/mol)

radical: anion, electron affinity (kJ/mol)
[C]#Cc1ccc2cccc(C(C)C)c2c1: [C-]#Cc1ccc2cccc(C(C)C)c2c1, 313